Enthalpies of isomers (calculated, isolated molecules, 298.15 K)

**C11H16N6O (±1.2 kJ/mol)**

isomer: enthalpy above the lowest of these (kJ/mol)
C[C@H](O/N=C/[C@@H]1CC[C@](N)(C#N)C1)c1nnc[nH]1: 0
C[C@H](O/N=C/[C@@H]1CC[C@@](N)(C#N)C1)c1nnc[nH]1: 5
C[C@H](O/N=C\[C@H]1CC[C@](N)(C#N)C1)c1nnc[nH]1: 11
C[C@H](O/N=C/[C@H]1CC[C@](N)(C#N)C1)c1nnc[nH]1: 16

**C9H16F4N2O3S (±1.2 kJ/mol)**

CO[C@]1(CCN(C)C)O[C@@](F)(OC(F)(F)F)S[C@@H]1N: 0
CO[C@]1(CCN(C)C)O[C@@](F)(OC(F)(F)F)S[C@H]1N: 2
CO[C@]1(CCN(C)C)O[C@](F)(OC(F)(F)F)S[C@H]1N: 3
CO[C@]1(CCN(C)C)O[C@](F)(OC(F)(F)F)S[C@@H]1N: 6

**C8H4F3N3O2 (±3 kJ/mol)**

COC(=O)c1cc(C#N)nc(C(F)(F)F)n1: 0
N#CO/N=C/c1cccnc1OC(F)(F)F: 204